Calculated vibrations (isolated molecules, harmonic)

CS(=O)(=O)/C=C/C=C\C=C\c1ccc(Cl)cc1, C13H13ClO2S

Vibrational wavenumbers, cm⁻¹: 18, 25, 27, 50, 91, 98, 138, 162, 178, 201, 215, 236, 281, 294, 321, 337, 344, 378, 411, 431, 461, 498, 509, 532, 543, 636, 652, 706, 717, 754, 780, 822, 835, 836, 852, 864, 886, 957, 968, 974, 981, 982, 999, 1019, 1032, 1049, 1122, 1126, 1165, 1173, 1200, 1215, 1237, 1269, 1290, 1310, 1323, 1341, 1352, 1356, 1375, 1430, 1453, 1461, 1462, 1530, 1602, 1618, 1641, 1664, 1671, 3060, 3142, 3154, 3164, 3176, 3177, 3179, 3181, 3189, 3192, 3197, 3214, 3215
Zero-point energy: 144.0 kcal/mol
Entropy at 298.15 K (vibrations below 60 cm^-1 counted as 60): 557.9 J/(mol K)
Rotational constants (GHz): 0.823, 0.102, 0.093

CS(=O)(=O)/C=C/C=C/C=C\c1ccc(F)cc1, C13H13FO2S

Vibrational wavenumbers, cm⁻¹: 22, 23, 41, 58, 82, 122, 137, 189, 196, 214, 221, 258, 294, 313, 344, 372, 376, 416, 424, 460, 486, 508, 514, 545, 555, 637, 676, 719, 755, 776, 781, 806, 834, 839, 851, 870, 897, 964, 966, 974, 982, 985, 996, 1033, 1035, 1098, 1115, 1165, 1172, 1178, 1198, 1220, 1255, 1269, 1299, 1316, 1322, 1329, 1336, 1352, 1376, 1433, 1452, 1461, 1462, 1549, 1612, 1634, 1655, 1669, 1670, 3060, 3148, 3153, 3164, 3165, 3167, 3173, 3176, 3185, 3190, 3197, 3217, 3218
Zero-point energy: 144.9 kcal/mol
Entropy at 298.15 K (vibrations below 60 cm^-1 counted as 60): 546.3 J/(mol K)
Rotational constants (GHz): 0.869, 0.123, 0.112

CS(=O)(=O)/C=C/C=C\C=C\c1ccc(F)cc1, C13H13FO2S

Vibrational wavenumbers, cm⁻¹: 15, 24, 29, 55, 96, 102, 138, 172, 185, 212, 218, 251, 294, 312, 335, 360, 377, 413, 418, 449, 474, 512, 531, 543, 558, 640, 658, 720, 754, 778, 798, 825, 828, 842, 854, 874, 884, 953, 965, 974, 976, 982, 998, 1019, 1032, 1050, 1116, 1165, 1173, 1180, 1214, 1235, 1268, 1274, 1293, 1314, 1326, 1342, 1352, 1356, 1375, 1436, 1457, 1461, 1462, 1550, 1608, 1636, 1653, 1665, 1674, 3060, 3142, 3154, 3164, 3176, 3176, 3179, 3183, 3190, 3194, 3200, 3218, 3219
Zero-point energy: 144.8 kcal/mol
Entropy at 298.15 K (vibrations below 60 cm^-1 counted as 60): 548.5 J/(mol K)
Rotational constants (GHz): 0.928, 0.120, 0.109

CS(=O)(=O)/C=C/C=C\C=C/c1ccc(N)cc1, C13H15NO2S

Vibrational wavenumbers, cm⁻¹: 18, 31, 33, 61, 70, 119, 137, 176, 201, 213, 222, 269, 296, 299, 321, 332, 362, 394, 402, 419, 450, 493, 513, 536, 556, 584, 609, 648, 705, 729, 756, 767, 792, 806, 832, 837, 844, 858, 866, 961, 973, 974, 981, 984, 998, 1018, 1029, 1033, 1091, 1145, 1147, 1170, 1199, 1209, 1225, 1256, 1280, 1313, 1320, 1338, 1351, 1357, 1374, 1402, 1460, 1461, 1463, 1479, 1554, 1600, 1623, 1654, 1660, 1664, 1674, 3060, 3148, 3163, 3164, 3169, 3173, 3177, 3178, 3182, 3185, 3188, 3193, 3198, 3572, 3677
Zero-point energy: 160.7 kcal/mol
Entropy at 298.15 K (vibrations below 60 cm^-1 counted as 60): 553.3 J/(mol K)
Rotational constants (GHz): 1.671, 0.108, 0.105